Computed conformers (gas phase, atoms numbered as in the SMILES, hydrogens last, from a machine-learned potential, ±0.4 kJ/mol)

CN(C)c1ccc(OC(F)(F)F)cc1

| conformer | shape | energy above the lowest (kJ/mol) |
| --- | --- | --- |
| 1 | C1-N2-C4-C5 -16°; C6-C7-O8-C9 -92°; C7-O8-C9-F10 -60° | 0.00 |
| 2 | C1-N2-C4-C5 -163°; C6-C7-O8-C9 152°; C7-O8-C9-F10 73° | 4.77 |

CN(C)c1ccc(O[C@H]2CC[C@H]3SCCC[C@H]3C2)cc1

| conformer | shape | energy above the lowest (kJ/mol) |
| --- | --- | --- |
| 1 | C1-N2-C4-C5 55°; C6-C7-O8-C9 -173°; C7-O8-C9-C10 74°; O8 on C9 axial; S13 on C12 equatorial; C16 on C17 axial; C11 on C12 axial; C18 on C17 equatorial | 0.00 |
| 2 | C1-N2-C4-C5 24°; C6-C7-O8-C9 175°; C7-O8-C9-C10 164° | 17.07 |
| 3 | C1-N2-C4-C5 -157°; C6-C7-O8-C9 10°; C7-O8-C9-C10 73° | 17.34 |
| 4 | C1-N2-C4-C5 -130°; C6-C7-O8-C9 171°; C7-O8-C9-C10 167° | 17.81 |
| 5 | C1-N2-C4-C5 21°; C6-C7-O8-C9 -58°; C7-O8-C9-C10 176° | 20.11 |

CN(C)c1ccc(O[C@H]2CC[C@@H]3SCCC[C@H]3C2)cc1

| conformer | shape | energy above the lowest (kJ/mol) |
| --- | --- | --- |
| 1 | C1-N2-C4-C5 25°; C6-C7-O8-C9 178°; C7-O8-C9-C10 162°; O8 on C9 equatorial; S13 on C12 equatorial; C16 on C17 equatorial; C11 on C12 equatorial; C18 on C17 equatorial | 0.00 |
| 2 | C1-N2-C4-C5 21°; C6-C7-O8-C9 -178°; C7-O8-C9-C10 78°; O8 on C9 equatorial; S13 on C12 equatorial; C16 on C17 equatorial; C11 on C12 equatorial; C18 on C17 equatorial | 0.24 |
| 3 | C1-N2-C4-C5 -147°; C6-C7-O8-C9 8°; C7-O8-C9-C10 75°; O8 on C9 equatorial; S13 on C12 equatorial; C16 on C17 equatorial; C11 on C12 equatorial; C18 on C17 equatorial | 0.33 |
| 4 | C1-N2-C4-C5 21°; C6-C7-O8-C9 -68°; C7-O8-C9-C10 167°; O8 on C9 equatorial; S13 on C12 equatorial; C16 on C17 equatorial; C11 on C12 equatorial; C18 on C17 equatorial | 2.83 |
| 5 | C1-N2-C4-C5 -1°; C6-C7-O8-C9 -131°; C7-O8-C9-C10 66°; O8 on C9 equatorial; S13 on C12 equatorial; C16 on C17 equatorial; C11 on C12 equatorial; C18 on C17 equatorial | 3.48 |

CN(C)c1ccc(O[C@H]2CSCN2)cc1

| conformer | shape | energy above the lowest (kJ/mol) |
| --- | --- | --- |
| 1 | C1-N2-C4-C5 20°; C6-C7-O8-C9 16°; C7-O8-C9-C10 163° | 0.00 |
| 2 | C1-N2-C4-C5 19°; C6-C7-O8-C9 20°; C7-O8-C9-C10 158° | 0.77 |
| 3 | C1-N2-C4-C5 26°; C6-C7-O8-C9 165°; C7-O8-C9-C10 179° | 1.16 |
| 4 | C1-N2-C4-C5 160°; C6-C7-O8-C9 -17°; C7-O8-C9-C10 179° | 1.22 |
| 5 | C1-N2-C4-C5 -19°; C6-C7-O8-C9 -1°; C7-O8-C9-C10 78° | 3.56 |